**Enthalpies of isomers, calculated (gas phase, 298.15 K)**

C11H16N2O3S (±0.7 kcal/mol)

isomer	enthalpy above the lowest of these (kcal/mol)
CS(=O)(=O)[C@H](N)C(=O)NCCc1ccccc1	0.0
CO[C@H]1CCc2sncc2[C@H]1OCNC(C)=O	14.9

C10H17OPSi (±0.6 kcal/mol)

isomer	enthalpy above the lowest of these (kcal/mol)
CP(C)[SiH2]OCCc1ccccc1	0.2
Cc1ccc([SiH2]OCP(C)C)cc1	0.0

C6H11NO2 (±0.19 kcal/mol)

isomer	enthalpy above the lowest of these (kcal/mol)
C[C@H]1CCC[C@@H]1[N+](=O)[O-]	0.0
C[C@H]1CCC[C@H]1[N+](=O)[O-]	0.1